# Bonds broken and formed, calculated (gas phase, 298.15 K, bond dissociation enthalpies in kcal/mol, ±0.5 kcal/mol)

ON=Cc1ccn[nH]1 + CCl (chloromethane) -> C (methane) + ON=Cc1cc(Cl)n[nH]1; broken H-C in ON=Cc1ccn[nH]1 117.9, C-Cl in CCl (chloromethane) 83.6; formed H-C in C (methane) 104.7, C-Cl in ON=Cc1cc(Cl)n[nH]1 99.9; ΔH 201.5 - 204.6 = -3.1 kcal/mol

NN1CCC(F)C1 + O (water) -> NO (hydroxylamine) + FC1CCNC1; broken N-N in NN1CCC(F)C1 60.1, O-H in O (water) 118.6; formed N-O in NO (hydroxylamine) 63.6, N-H in FC1CCNC1 91.7; ΔH 178.7 - 155.3 = 23.4 kcal/mol